Calculated bonds broken and formed (isolated molecules, 298.15 K, bond dissociation enthalpies in kJ/mol, ±2 kJ/mol)

CS(=O)(=O)CC(=O)C=CCBr + hydrogen bromide (Br) → CS(=O)(=O)CBr + O=CC=CCBr; broken C-C in CS(=O)(=O)CC(=O)C=CCBr 358.9, Br-H in hydrogen bromide (Br) 364.7; formed C-Br in CS(=O)(=O)CBr 288.4, C-H in O=CC=CCBr 379.3; ΔH 723.6 - 667.7 = 55.9 kJ/mol

NC1CNCNC1 + chloromethane (CCl) → methane (C) + NC1(Cl)CNCNC1; broken H-C in NC1CNCNC1 390.6, C-Cl in chloromethane (CCl) 349.7; formed H-C in methane (C) 438.0, C-Cl in NC1(Cl)CNCNC1 361.5; ΔH 740.3 - 799.5 = -59.2 kJ/mol